## Bonds broken and formed (computed, gas phase, 298.15 K, bond dissociation enthalpies in kcal/mol, from a machine-learned potential, ±0.7 kcal/mol)

OB(O)CC(O)C(O)c1ccc(C(F)(F)F)cc1 + methane, C -> CB(O)O + CC(O)C(O)c1ccc(C(F)(F)F)cc1
Broken: B-C in OB(O)CC(O)C(O)c1ccc(C(F)(F)F)cc1 107.8, C-H in methane, C 104.7
Formed: B-C in CB(O)O 105.3, C-H in CC(O)C(O)c1ccc(C(F)(F)F)cc1 102.4
ΔH = 212.5 - 207.7 = 4.8 kcal/mol